## Heats of reaction, computed (isolated molecules, 298.15 K, from a machine-learned potential, ±0.03 eV)

reaction: type | heat of reaction (eV) | Gibbs energy of reaction (eV)
O=CC(O)C(O)[N+](=O)[O-] + chlorine, ClCl → O=CC(O)(Cl)C(O)[N+](=O)[O-] + hydrogen chloride, Cl: chlorination of a saturated carbon | -1.289 | -1.258
COCC(=O)C=CCBr + water, O → COCC(O)(O)C=CCBr: hydration of the carbonyl group | -0.279 | 0.233
CC(=O)N=Cc1ccc(F)cc1 + nitric acid, O[N+](=O)[O-] → CC(=O)N=Cc1ccc(F)c([N+](=O)[O-])c1 + water, O: nitration of the aromatic ring with nitric acid | -0.955 | -0.893
COc1ccc2ccc(C=O)nc2c1 + methane, C → formaldehyde, C=O + COc1ccc2ccc(C)nc2c1: exchange of groups with methane | 0.474 | 0.388
COC1CCCC(C(C)C)C1 + chlorine, ClCl → COC1CCCC(C(C)C)C1Cl + hydrogen chloride, Cl: chlorination of a saturated carbon | -1.368 | -1.326
COC(=O)CNC(=O)CSC + chlorine, ClCl → CSCC(=O)NCC(=O)OCCl + hydrogen chloride, Cl: chlorination of a saturated carbon | -1.138 | -1.108